## Computed geometry (gas phase, Å, at the energy minimum)

### N#CCNc1cccc(O)c1, C8H8N2O

19
N#CCNc1cccc(O)c1
H -0.5809 1.3742 -3.4279
H 1.1362 -2.5681 -2.0037
O -0.5608 1.6184 -2.5004
N 0.5518 -0.1549 1.7949
C -0.0424 0.7340 -0.3976
H 0.0577 0.8428 3.5325
N -2.8109 0.5856 2.2702
C 0.4370 -0.2948 0.4062
H 0.2975 -0.7355 -3.4462
C -0.1991 0.8681 2.4760
H 0.0837 1.8507 2.1028
C -0.0819 0.5663 -1.7789
C 0.3401 -0.6148 -2.3721
H 0.5355 -1.0402 2.2741
C 0.8621 -1.4922 -0.1818
H -0.4042 1.6667 0.0076
C -1.6668 0.7266 2.3571
H 1.2364 -2.2920 0.4428
C 0.8088 -1.6408 -1.5557

Rotational constants (GHz): 1.803, 0.772, 0.620

### N#CCNC(=O)NOC(F)(F)F, C4H4F3N3O2

16
N#CCNC(=O)NOC(F)(F)F
H 0.8288 2.6835 -0.2149
C 2.0470 1.9016 1.2987
O -1.3006 1.8171 0.4209
F -0.2462 -3.5110 -0.5394
H 2.2165 1.7465 -0.7815
N 2.5439 1.9529 2.3407
H 0.9732 -0.2757 -0.1439
F -0.6190 -1.9095 -1.9290
F -2.2506 -2.7827 -0.8461
C -0.7426 0.7747 0.1685
H -2.2297 -0.4000 0.8053
C -0.9767 -2.4389 -0.7689
O -0.7367 -1.5885 0.2790
N 0.5692 0.6439 -0.1544
N -1.5056 -0.4094 0.0986
C 1.4290 1.7954 -0.0335

Rotational constants (GHz): 1.859, 0.460, 0.419

### C#CNNc1nc[nH]n1, C4H5N5

14
C#CNNc1nc[nH]n1
H 3.4097 0.6230 1.3564
H -0.4867 -1.9433 0.9573
N 1.6192 1.4811 0.5889
N 1.7390 -0.6591 0.9962
C 0.5293 -0.2788 0.5052
H -2.7616 -0.4477 -3.4094
H -1.8760 0.2098 0.5578
N -0.4725 -1.2033 0.2739
C -2.0971 -0.5573 -1.2481
C 2.3949 0.4834 1.0275
N 0.3890 1.0087 0.2461
H 1.8297 2.4549 0.4785
C -2.4570 -0.5031 -2.3958
N -1.7598 -0.6683 0.0656

Rotational constants (GHz): 4.812, 0.997, 0.895

### C=C(C)/C=C/[C@@H](C=O)c1ccc(F)cc1, C13H13FO

28
C=C(C)/C=C/[C@@H](C=O)c1ccc(F)cc1
C -1.2837 -0.7160 0.6784
H 4.6297 -0.4135 0.3241
F -1.9532 2.5531 -3.8410
C -1.7992 1.7690 -2.7626
H -1.6876 -1.7093 0.4380
H -1.9588 -1.4661 -1.8581
C 3.5943 -0.3068 0.0330
C -2.1793 -0.2080 1.7960
H -1.0233 1.9753 0.5050
C -1.9839 0.4064 -2.8964
C -1.3007 1.5361 -0.4448
H 0.2648 -1.2922 2.1203
H 2.4012 -0.6832 2.9811
H 3.9338 -1.3340 2.3871
C -1.4616 2.3548 -1.5548
C -1.8215 -0.3964 -1.7714
C 2.5976 -0.6891 0.8446
H -1.3288 3.4247 -1.4962
O -1.8052 0.0594 2.9100
H 1.0737 -0.0816 -0.5727
H 3.3884 0.1220 -0.9383
C 2.8649 -1.2813 2.1958
H -3.2404 -0.0918 1.5104
C -1.4769 0.1540 -0.5402
H -2.2479 -0.0082 -3.8576
C 0.1404 -0.8668 1.1326
C 1.2123 -0.5229 0.4084
H 2.4509 -2.2878 2.2693

Rotational constants (GHz): 0.822, 0.347, 0.275

### C#C[C@@H]1CCCS[C@@H](C=O)C1, C9H12OS

23
C#C[C@@H]1CCCS[C@@H](C=O)C1
C -1.4993 -1.3295 0.6431
C -0.6502 1.0782 0.9497
H 0.0278 0.9361 1.7926
H 1.9919 0.4588 0.6438
C 0.6148 2.2916 -0.7827
C 1.2131 -1.4200 -0.0130
H 2.1570 -1.8694 0.3093
H -2.6440 0.4492 0.4338
H -2.1768 0.1082 2.0889
S 0.0667 -1.9685 1.2905
C 0.7892 -2.1543 -1.2594
H -1.0440 2.0901 1.0336
C 1.4184 0.0769 -0.2021
C 1.0028 3.3865 -1.1064
H 1.3363 4.3493 -1.4032
H -1.4781 -1.4280 -0.4423
O 0.3544 -1.6148 -2.2491
H -2.2654 -2.0129 1.0067
H 0.8600 -3.2531 -1.1901
H 2.0341 0.2031 -1.0947
C -1.8173 0.1017 1.0589
C 0.1673 0.9634 -0.3550
H -0.4587 0.5574 -1.1528

Rotational constants (GHz): 1.337, 0.794, 0.615

### OCCc1cc(C2CC2)on1, C8H11NO2

22
OCCc1cc(C2CC2)on1
H 0.7601 -3.0801 -0.9140
C 0.8771 -2.1420 1.0896
H -1.3376 1.7050 -1.9880
N -0.0491 1.3207 0.9027
H -1.8903 3.1655 -0.0510
C -0.1398 1.0447 -0.3739
C -0.5449 2.1029 -1.3505
O -0.0106 4.0298 0.0528
H 1.7756 -3.9960 0.2862
C 0.4940 -0.8171 0.5963
H -1.3418 4.0876 -1.4532
H -1.1332 -2.9997 0.7159
O 0.3495 0.1422 1.5293
H 0.3048 2.3310 -1.9969
C 0.9816 -3.2851 0.1221
H 0.2365 -0.8162 -1.5783
C 0.2043 -0.3118 -0.6300
H -0.1387 -3.9309 1.9314
C -1.0265 3.3843 -0.6849
C -0.1546 -3.2481 1.0966
H 0.2139 3.4386 0.7793
H 1.5696 -2.1252 1.9182

Rotational constants (GHz): 3.802, 0.514, 0.478